Enthalpies of isomers of C21H29N (calculated, isolated molecules, 298.15 K, from a machine-learned potential, ±0.04 eV)

isomer	enthalpy above the lowest of these (eV)
C[C@H](c1cccc2c(C(C)(C)C)ccnc12)C1CCCCC1	0.000
C[C@H]1[C@H]2CCCCC[C@@H]2[C@@H]([C@H](C#N)c2ccccc2)C[C@@H]1C	0.456
C(=C/N1CC[C@H]2[C@H](CC[C@@H]3CCCC[C@@H]32)C1)/c1ccccc1	0.758